## Calculated vibrations of O=C[C@@H](O)C[SiH3], C3H8O2Si (gas phase, harmonic)

Vibrational wavenumbers, cm⁻¹: 58, 97, 151, 178, 294, 338, 388, 460, 537, 606, 744, 759, 845, 853, 945, 961, 973, 1007, 1013, 1150, 1200, 1230, 1286, 1355, 1393, 1425, 1459, 1772, 2248, 2250, 2286, 2970, 2986, 3030, 3085, 3725
Zero-point energy: 275.5 kJ/mol
Entropy at 298.15 K (vibrations below 60 cm^-1 counted as 60): 365.8 J/(mol K)
Rotational constants (GHz): 7.696, 1.402, 1.262